## Vibrations of C[C@@H](CCN)OC(=O)Cc1ccc(Cl)cc1, C12H16ClNO2, computed (gas phase, harmonic)

Frequencies (harmonic, cm-1): 12, 17, 26, 66, 83, 99, 134, 160, 188, 224, 235, 254, 297, 322, 346, 357, 385, 414, 420, 435, 468, 506, 544, 604, 642, 665, 712, 770, 793, 826, 841, 848, 864, 869, 880, 952, 962, 968, 982, 983, 1007, 1037, 1068, 1112, 1119, 1120, 1157, 1166, 1171, 1194, 1198, 1224, 1284, 1296, 1311, 1328, 1341, 1345, 1386, 1392, 1399, 1419, 1423, 1440, 1473, 1483, 1496, 1503, 1506, 1531, 1623, 1646, 1664, 1779, 3020, 3044, 3045, 3067, 3082, 3088, 3100, 3128, 3132, 3144, 3185, 3185, 3213, 3214, 3501, 3593
Zero-point energy: 697.0 kJ/mol
Entropy at 298.15 K (vibrations below 60 cm^-1 counted as 60): 539.6 J/(mol K)
Rotational constants (GHz): 1.129, 0.190, 0.179